# Reaction enthalpies from bond strengths, computed (isolated molecules, 298.15 K, bond dissociation enthalpies in kJ/mol, from a machine-learned potential, ±2 kJ/mol)

OC(CS)CC(F)(F)F + O → OO + FC(F)(F)CCCS: ΔH 271.8 kJ/mol
  broken: O-C in OC(CS)CC(F)(F)F 397.6, O-H in O 496.4
  formed: O-O in OO 209.5, C-H in FC(F)(F)CCCS 412.7

OC(CS)CS + [H][H] → CC(O)CS + S: ΔH -57.1 kJ/mol
  broken: C-S in OC(CS)CS 318.0, H-H in [H][H] 435.4
  formed: C-H in CC(O)CS 430.0, S-H in S 380.5

OCCC(O)CCl + BrBr → OCBr + OC(CCl)CBr: ΔH -21.3 kJ/mol
  broken: C-C in OCCC(O)CCl 372.6, Br-Br in BrBr 192.5
  formed: C-Br in OCBr 287.5, C-Br in OC(CCl)CBr 298.9

[N-]=[N+]=NCC(O)CCO + C → CCC(O)CN=[N+]=[N-] + CO: ΔH 27.1 kJ/mol
  broken: C-C in [N-]=[N+]=NCC(O)CCO 370.8, C-H in C 438.0
  formed: C-C in CCC(O)CN=[N+]=[N-] 380.1, C-H in CO 401.6